Calculated electron affinities of radicals (isolated molecules, 298.15 K, ±2 kJ/mol)

radical	anion	electron affinity (kJ/mol)
[NH]Nc1cc2cncnc2cc1Sc1ccccc1	[NH-]Nc1cc2cncnc2cc1Sc1ccccc1	134
N[N]c1cc2cncnc2cc1Sc1ccccc1	N[N-]c1cc2cncnc2cc1Sc1ccccc1	195
[NH]CC(N)C(=O)NCCO	[NH-]CC(N)C(=O)NCCO	145
NC[C](N)C(=O)NCCO	NC[C-](N)C(=O)NCCO	139
[NH]C(CN)C(=O)NCCO	[NH-]C(CN)C(=O)NCCO	193
NCC(N)C(=O)[N]CCO	NCC(N)C(=O)[N-]CCO	318
NCC(N)C(=O)NCC[O]	NCC(N)C(=O)NCC[O-]	250
O=C[C]1CCCC(CO)C1	O=C[C-]1CCCC(CO)C1	200
[O]CC1CCCC(C=O)C1	O=CC1CCCC(C[O-])C1	215